**Calculated reaction thermochemistry (gas phase, 298.15 K, ±0.4 to 1.1 kcal/mol)**

reaction,type,heat of reaction (kcal/mol),ΔG (kcal/mol),log10 K
[SiH3]OCS + ClCl (chlorine) ⇌ [SiH3]OC(S)Cl + Cl (hydrogen chloride),chlorination of a saturated carbon,-31.1,-29.8,21.9
COCSSCC1CC1 + ClCl (chlorine) ⇌ COCSSC(Cl)C1CC1 + Cl (hydrogen chloride),chlorination of a saturated carbon,-28.1,-27.1,19.9
COCSSCC1CC1 + ClCl (chlorine) ⇌ ClCOCSSCC1CC1 + Cl (hydrogen chloride),chlorination of a saturated carbon,-31.4,-30.6,22.4
CP(C)C=CC1CC1 + ClCl (chlorine) ⇌ CP(C)C=CC1CC1Cl + Cl (hydrogen chloride),chlorination of a saturated carbon,-28.6,-28.4,20.8
CP(C)C=CC1CC1 + [H][H] (hydrogen) ⇌ CC(C)C=CP(C)C,opening of the three-membered ring with hydrogen,-37.1,-29.5,21.6
O=C(Cc1ccc(F)cc1)Oc1ccccc1 + ClCl (chlorine) ⇌ O=C(Cc1ccc(F)cc1)Oc1cccc(Cl)c1 + Cl (hydrogen chloride),chlorination of the aromatic ring,-28.9,-28.1,20.6
O=C(Cc1ccc(F)cc1)Oc1ccccc1 + O[N+](=O)[O-] (nitric acid) ⇌ O=C(Cc1ccc(F)cc1)Oc1ccccc1[N+](=O)[O-] + O (water),nitration of the aromatic ring with nitric acid,-26.8,-24.7,18.1
CC(CCl)N=[N+]=[N-] + ClCl (chlorine) ⇌ [N-]=[N+]=NC(CCl)CCl + Cl (hydrogen chloride),chlorination of a saturated carbon,-26.5,-26.1,19.1
CC(CCl)N=[N+]=[N-] + ClCl (chlorine) ⇌ CC(N=[N+]=[N-])C(Cl)Cl + Cl (hydrogen chloride),chlorination of a saturated carbon,-26.7,-25.9,18.9
CSCC(F)F + ClCl (chlorine) ⇌ CSC(Cl)C(F)F + Cl (hydrogen chloride),chlorination of a saturated carbon,-25.0,-24.2,17.7
CSCC(F)F + OO (hydrogen peroxide) ⇌ CS(=O)CC(F)F + O (water),oxidation of the sulfur atom with hydrogen peroxide,-50.2,-48.9,35.8
c1ccc(CCCc2cccc(C3CC3)c2)cc1 + O[N+](=O)[O-] (nitric acid) ⇌ O=[N+]([O-])c1cccc(CCCc2cccc(C3CC3)c2)c1 + O (water),nitration of the aromatic ring with nitric acid,-31.6,-29.8,21.8
c1ccc(CCCc2cccc(C3CC3)c2)cc1 + C (methane) ⇌ CCCc1cccc(C2CC2)c1 + Cc1ccccc1 (toluene),exchange of groups with methane,3.4,-0.9,0.7